**Computed bond strengths (isolated molecules, 298.15 K, from a machine-learned potential, ±2 kJ/mol)**

N#Cc1cc2ccc(S)cc2o1:

| bond | radicals formed | bond dissociation enthalpy (kJ/mol) |
| --- | --- | --- |
| S-H | N#Cc1cc2ccc([S])cc2o1 + [H] (hydrogen atom) | 336 |
| C-S | N#Cc1cc2cc[c]cc2o1 + [SH] (sulfanyl radical) | 367 |
| C-H | N#Cc1cc2c[c]c(S)cc2o1 + [H] (hydrogen atom) | 476 |
| C-H | N#Cc1cc2[c]cc(S)cc2o1 + [H] (hydrogen atom) | 477 |
| C-H | N#Cc1cc2ccc(S)[c]c2o1 + [H] (hydrogen atom) | 484 |
| C-H | N#Cc1[c]c2ccc(S)cc2o1 + [H] (hydrogen atom) | 507 |
| C-C | [C]#N + Sc1ccc2c[c]oc2c1 | 577 |

N#Cc1ccc2cc(C#N)oc2c1:

| bond | radicals formed | bond dissociation enthalpy (kJ/mol) |
| --- | --- | --- |
| C-H | N#Cc1c[c]c2cc(C#N)oc2c1 + [H] (hydrogen atom) | 480 |
| C-H | N#Cc1[c]cc2cc(C#N)oc2c1 + [H] (hydrogen atom) | 483 |
| C-H | N#Cc1[c]c2oc(C#N)cc2cc1 + [H] (hydrogen atom) | 492 |
| C-H | N#Cc1ccc2[c]c(C#N)oc2c1 + [H] (hydrogen atom) | 509 |
| C-C | [C]#N + N#Cc1cc2cc[c]cc2o1 | 555 |
| C-C | N#Cc1ccc2c[c]oc2c1 + [C]#N | 570 |

N#Cc1ccc2cc(C(=O)O)oc2c1:

| bond | radicals formed | bond dissociation enthalpy (kJ/mol) |
| --- | --- | --- |
| C-O | N#Cc1ccc2cc([C]=O)oc2c1 + [OH] (hydroxyl radical) | 457 |
| C-C | N#Cc1ccc2c[c]oc2c1 + O=[C]O | 465 |
| O-H | N#Cc1ccc2cc(C([O])=O)oc2c1 + [H] (hydrogen atom) | 466 |
| C-H | N#Cc1c[c]c2cc(C(=O)O)oc2c1 + [H] (hydrogen atom) | 479 |
| C-H | N#Cc1[c]cc2cc(C(=O)O)oc2c1 + [H] (hydrogen atom) | 482 |
| C-H | N#Cc1[c]c2oc(C(=O)O)cc2cc1 + [H] (hydrogen atom) | 491 |
| C-H | N#Cc1ccc2[c]c(C(=O)O)oc2c1 + [H] (hydrogen atom) | 509 |
| C-C | [C]#N + O=C(O)c1cc2cc[c]cc2o1 | 557 |

N#Cc1ccc2cc(C(F)(F)F)oc2c1:

| bond | radicals formed | bond dissociation enthalpy (kJ/mol) |
| --- | --- | --- |
| C-C | N#Cc1ccc2c[c]oc2c1 + F[C](F)F | 477 |
| C-H | N#Cc1c[c]c2cc(C(F)(F)F)oc2c1 + [H] (hydrogen atom) | 479 |
| C-H | N#Cc1[c]cc2cc(C(F)(F)F)oc2c1 + [H] (hydrogen atom) | 482 |
| C-H | N#Cc1[c]c2oc(C(F)(F)F)cc2cc1 + [H] (hydrogen atom) | 491 |
| C-H | N#Cc1ccc2[c]c(C(F)(F)F)oc2c1 + [H] (hydrogen atom) | 510 |
| C-F | N#Cc1ccc2cc([C](F)F)oc2c1 + [F] (fluorine atom) | 527 |
| C-C | [C]#N + FC(F)(F)c1cc2cc[c]cc2o1 | 557 |

N#Cc1ccc2cc(CO)oc2c1:

| bond | radicals formed | bond dissociation enthalpy (kJ/mol) |
| --- | --- | --- |
| C-O | [CH2]c1cc2ccc(C#N)cc2o1 + [OH] (hydroxyl radical) | 322 |
| C-H | N#Cc1ccc2cc([CH]O)oc2c1 + [H] (hydrogen atom) | 332 |
| O-H | N#Cc1ccc2cc(C[O])oc2c1 + [H] (hydrogen atom) | 444 |
| C-C | N#Cc1ccc2c[c]oc2c1 + [CH2]O | 453 |
| C-H | N#Cc1c[c]c2cc(CO)oc2c1 + [H] (hydrogen atom) | 478 |
| C-H | N#Cc1[c]cc2cc(CO)oc2c1 + [H] (hydrogen atom) | 481 |
| C-H | N#Cc1[c]c2oc(CO)cc2cc1 + [H] (hydrogen atom) | 489 |
| C-H | N#Cc1ccc2[c]c(CO)oc2c1 + [H] (hydrogen atom) | 505 |
| C-C | [C]#N + OCc1cc2cc[c]cc2o1 | 561 |

N#Cc1ccc2cc(Cc3ccccc3)oc2c1:

| bond | radicals formed | bond dissociation enthalpy (kJ/mol) |
| --- | --- | --- |
| C-H | N#Cc1ccc2cc([CH]c3ccccc3)oc2c1 + [H] (hydrogen atom) | 330 |
| C-C | [CH2]c1cc2ccc(C#N)cc2o1 + [c]1ccccc1 (phenyl radical) | 368 |
| C-C | N#Cc1ccc2c[c]oc2c1 + [CH2]c1ccccc1 (benzyl radical) | 425 |
| C-H | N#Cc1ccc2cc(Cc3c[c]ccc3)oc2c1 + [H] (hydrogen atom) | 472 |
| C-H | N#Cc1ccc2cc(Cc3[c]cccc3)oc2c1 + [H] (hydrogen atom) | 472 |
| C-H | N#Cc1ccc2cc(Cc3cc[c]cc3)oc2c1 + [H] (hydrogen atom) | 473 |
| C-H | N#Cc1c[c]c2cc(Cc3ccccc3)oc2c1 + [H] (hydrogen atom) | 477 |
| C-H | N#Cc1[c]cc2cc(Cc3ccccc3)oc2c1 + [H] (hydrogen atom) | 481 |
| C-H | N#Cc1[c]c2oc(Cc3ccccc3)cc2cc1 + [H] (hydrogen atom) | 489 |
| C-H | N#Cc1ccc2[c]c(Cc3ccccc3)oc2c1 + [H] (hydrogen atom) | 507 |
| C-C | [C]#N + [c]1ccc2cc(Cc3ccccc3)oc2c1 | 563 |

N#Cc1ccc2cc(Cl)oc2c1:

| bond | radicals formed | bond dissociation enthalpy (kJ/mol) |
| --- | --- | --- |
| C-Cl | N#Cc1ccc2c[c]oc2c1 + [Cl] (chlorine atom) | 423 |
| C-H | N#Cc1c[c]c2cc(Cl)oc2c1 + [H] (hydrogen atom) | 479 |
| C-H | N#Cc1[c]cc2cc(Cl)oc2c1 + [H] (hydrogen atom) | 481 |
| C-H | N#Cc1[c]c2oc(Cl)cc2cc1 + [H] (hydrogen atom) | 490 |
| C-H | N#Cc1ccc2[c]c(Cl)oc2c1 + [H] (hydrogen atom) | 510 |
| C-C | [C]#N + Clc1cc2cc[c]cc2o1 | 560 |

N#Cc1ccc2cc(F)oc2c1:

| bond | radicals formed | bond dissociation enthalpy (kJ/mol) |
| --- | --- | --- |
| C-H | N#Cc1c[c]c2cc(F)oc2c1 + [H] (hydrogen atom) | 479 |
| C-H | N#Cc1[c]cc2cc(F)oc2c1 + [H] (hydrogen atom) | 481 |
| C-H | N#Cc1[c]c2oc(F)cc2cc1 + [H] (hydrogen atom) | 490 |
| C-H | N#Cc1ccc2[c]c(F)oc2c1 + [H] (hydrogen atom) | 513 |
| C-F | N#Cc1ccc2c[c]oc2c1 + [F] (fluorine atom) | 550 |
| C-C | [C]#N + Fc1cc2cc[c]cc2o1 | 561 |